# Calculated vibrations of CC(C)(C)[C@]1(S(=O)(=O)c2ncccn2)O[C@H](O)CCS1, C12H18N2O4S2 (gas phase, harmonic)

Frequencies (harmonic, cm-1): 46, 62, 65, 86, 113, 125, 164, 181, 190, 194, 214, 223, 244, 256, 270, 281, 306, 309, 316, 329, 346, 364, 370, 389, 394, 402, 418, 424, 478, 507, 518, 547, 565, 599, 632, 681, 697, 754, 797, 812, 818, 827, 860, 880, 956, 961, 973, 983, 1001, 1002, 1006, 1013, 1045, 1056, 1063, 1075, 1089, 1107, 1116, 1158, 1166, 1198, 1205, 1225, 1230, 1255, 1265, 1270, 1299, 1311, 1327, 1363, 1375, 1398, 1404, 1422, 1426, 1433, 1466, 1473, 1478, 1487, 1499, 1500, 1503, 1512, 1519, 1536, 1605, 1610, 3034, 3042, 3046, 3055, 3074, 3100, 3107, 3110, 3117, 3120, 3130, 3137, 3142, 3160, 3180, 3188, 3224, 3821
Zero-point energy: 797 kJ/mol
Entropy at 298.15 K (vibrations below 60 cm^-1 counted as 60): 589.8 J/(mol K)
Rotational constants (GHz): 0.449, 0.283, 0.242